## Conformers, calculated (gas phase, atoms numbered as in the SMILES, hydrogens last, ±0.004 eV)

### O=[N+]([O-])[C@@H]1N[C@H]1Br

| conformer | shape | relative energy (eV) |
| --- | --- | --- |
| 1 | O1-N2-C4-N5 20° | 0.000 |
| 2 | O1-N2-C4-N5 40° | 0.070 |

10
O=[N+]([O-])[C@@H]1N[C@H]1Br conformer 1, 0.000 eV
O -0.17 0.33 -1.96
N -0.90 0.52 -0.99
O -2.08 0.80 -1.04
C -0.30 0.40 0.35
N 1.13 0.49 0.46
C 0.52 -0.81 0.56
Br 0.56 -1.68 2.25
H -0.92 0.84 1.11
H 1.54 0.60 -0.47
H 0.61 -1.50 -0.27

10
O=[N+]([O-])[C@@H]1N[C@H]1Br conformer 2, 0.070 eV
O 0.55 0.54 -2.01
N 0.65 1.08 -0.92
O 1.06 2.21 -0.71
C 0.22 0.32 0.27
N 0.56 -1.09 0.24
C -0.82 -0.71 0.11
Br -2.03 -0.97 1.56
H 0.30 0.91 1.16
H 0.79 -1.42 1.17
H -1.28 -0.89 -0.85

### O=[N+]([O-])[C@@H]1N[C@H]1F

| conformer | shape | relative energy (eV) |
| --- | --- | --- |
| 1 | O1-N2-C4-N5 19° | 0.000 |
| 2 | O1-N2-C4-N5 38° | 0.130 |

10
O=[N+]([O-])[C@@H]1N[C@H]1F conformer 1, 0.000 eV
O -0.26 0.81 -1.74
N -0.74 -0.16 -1.18
O -1.41 -1.03 -1.70
C -0.47 -0.30 0.26
N -0.03 0.87 0.99
C 0.93 -0.12 0.66
F 1.42 -0.82 1.70
H -1.15 -0.99 0.74
H 0.04 1.67 0.36
H 1.68 0.07 -0.09

10
O=[N+]([O-])[C@@H]1N[C@H]1F conformer 2, 0.130 eV
O -1.82 0.83 -0.70
N -0.65 0.95 -1.02
O -0.19 1.72 -1.85
C 0.34 0.11 -0.31
N -0.11 -1.24 0.01
C 0.07 -0.31 1.08
F 1.16 -0.46 1.87
H 1.34 0.31 -0.63
H 0.66 -1.90 -0.07
H -0.81 -0.00 1.62

### O=[N+]([O-])[C@@H]1N[C@@H]1Oc1ccccc1

| conformer | shape | relative energy (eV) |
| --- | --- | --- |
| 1 | O1-N2-C4-N5 -179°; N5-C6-O7-C8 82°; C6-O7-C8-C9 172° | 0.000 |
| 2 | O1-N2-C4-N5 -178°; N5-C6-O7-C8 -162°; C6-O7-C8-C9 16° | 0.017 |

### O=[N+]([O-])[C@@H]1N[C@H]1Oc1ccccc1

| conformer | shape | relative energy (eV) |
| --- | --- | --- |
| 1 | O1-N2-C4-N5 -166°; N5-C6-O7-C8 159°; C6-O7-C8-C9 169° | 0.000 |
| 2 | O1-N2-C4-N5 20°; N5-C6-O7-C8 -85°; C6-O7-C8-C9 9° | 0.002 |
| 3 | O1-N2-C4-N5 38°; N5-C6-O7-C8 -85°; C6-O7-C8-C9 11° | 0.080 |
| 4 | O1-N2-C4-N5 -146°; N5-C6-O7-C8 161°; C6-O7-C8-C9 172° | 0.090 |